# Computed reaction enthalpies from bond strengths (gas phase, 298.15 K, bond dissociation enthalpies in kJ/mol, machine-learned potential, ±2 kJ/mol)

ON=Cc1ccc(F)cc1 + hydrogen, [H][H] → fluorobenzene, Fc1ccccc1 + C=NO: ΔH -8.2 kJ/mol
  broken: C-C in ON=Cc1ccc(F)cc1 472.4, H-H in hydrogen, [H][H] 435.4
  formed: C-H in fluorobenzene, Fc1ccccc1 475.6, C-H in C=NO 440.4

C=CC(O)C(=O)OCC=O + hydrogen chloride, Cl → C=CC(O)Cl + O=CCOC=O: ΔH 45.3 kJ/mol
  broken: C-C in C=CC(O)C(=O)OCC=O 317.4, Cl-H in hydrogen chloride, Cl 431.1
  formed: C-Cl in C=CC(O)Cl 282.8, C-H in O=CCOC=O 420.4